# Bond lengths and angles of c1ccc(CCNCc2ccccc2)cc1, computed (isolated molecules, atoms numbered as in the SMILES, hydrogens last)

| bond | length (Å) |
| --- | --- |
| C1:C2 | 1.392 |
| C2:C3 | 1.390 |
| C3:C4 | 1.397 |
| C4-C5 | 1.505 |
| C5-C6 | 1.525 |
| C6-N7 | 1.454 |
| N7-C8 | 1.456 |
| C8-C9 | 1.509 |
| C9:C10 | 1.392 |
| C10:C11 | 1.393 |
| C11:C12 | 1.389 |
| C12:C13 | 1.393 |
| C13:C14 | 1.389 |
| C4:C15 | 1.394 |
| C15:C16 | 1.393 |
| C16:C1 | 1.389 |
| C14:C9 | 1.395 |

| angle | value (degrees) |
| --- | --- |
| C2-C1-C16 | 119.6 |
| C1-C2-C3 | 120.1 |
| C2-C3-C4 | 120.9 |
| C3-C4-C5 | 120.4 |
| C3-C4-C15 | 118.5 |
| C5-C4-C15 | 121.1 |
| C4-C5-C6 | 111.9 |
| C5-C6-N7 | 110.7 |
| C6-N7-C8 | 112.5 |
| N7-C8-C9 | 111.9 |
| C8-C9-C10 | 120.8 |
| C8-C9-C14 | 120.3 |
| C10-C9-C14 | 118.9 |
| C9-C10-C11 | 120.8 |